Conformers, calculated (isolated molecules, atoms numbered as in the SMILES, hydrogens last, ±0.1 kcal/mol)

CCCc1cccc(C2CC2)c1

conformer  shape                                                  energy above the lowest (kcal/mol)
1          C1-C2-C3-C4 180°; C2-C3-C4-C5 90°; C7-C8-C9-C10 -35°   0.00
2          C1-C2-C3-C4 -64°; C2-C3-C4-C5 105°; C7-C8-C9-C10 37°   0.01
3          C1-C2-C3-C4 63°; C2-C3-C4-C5 -106°; C7-C8-C9-C10 143°  0.01
4          C1-C2-C3-C4 180°; C2-C3-C4-C5 90°; C7-C8-C9-C10 -55°   0.95
5          C1-C2-C3-C4 180°; C2-C3-C4-C5 91°; C7-C8-C9-C10 56°    0.96

CCCc1cccc(C=[N+]=[N-])c1

conformer  shape                                                   energy above the lowest (kcal/mol)
1          C1-C2-C3-C4 -179°; C2-C3-C4-C5 90°; C7-C8-C9-N10 -180°  0.00
2          C1-C2-C3-C4 64°; C2-C3-C4-C5 75°; C7-C8-C9-N10 -179°    0.00
3          C1-C2-C3-C4 -63°; C2-C3-C4-C5 104°; C7-C8-C9-N10 -179°  0.03
4          C1-C2-C3-C4 -64°; C2-C3-C4-C5 -74°; C7-C8-C9-N10 -1°    0.07
5          C1-C2-C3-C4 180°; C2-C3-C4-C5 -90°; C7-C8-C9-N10 0°     0.08

CCCc1cccc(CCO)c1

conformer  shape                                                                                           energy above the lowest (kcal/mol)
1          C1-C2-C3-C4 -180°; C2-C3-C4-C5 -93°; C7-C8-C9-C10 -83°; C8-C9-C10-O11 -62°; C9-C10-O11-H27 58°  0.00
2          C1-C2-C3-C4 179°; C2-C3-C4-C5 90°; C7-C8-C9-C10 -93°; C8-C9-C10-O11 62°; C9-C10-O11-H27 -57°    0.02
3          C1-C2-C3-C4 64°; C2-C3-C4-C5 75°; C7-C8-C9-C10 83°; C8-C9-C10-O11 62°; C9-C10-O11-H27 -57°      0.04
4          C1-C2-C3-C4 63°; C2-C3-C4-C5 70°; C7-C8-C9-C10 94°; C8-C9-C10-O11 -62°; C9-C10-O11-H27 57°      0.06
5          C1-C2-C3-C4 180°; C2-C3-C4-C5 -89°; C7-C8-C9-C10 -90°; C8-C9-C10-O11 180°; C9-C10-O11-H27 180°  1.30

CCCc1cccc(N(C)C)c1

conformer  shape                                                   energy above the lowest (kcal/mol)
1          C1-C2-C3-C4 180°; C2-C3-C4-C5 -89°; C7-C8-N9-C10 -162°  0.00
2          C1-C2-C3-C4 63°; C2-C3-C4-C5 -105°; C7-C8-N9-C10 -165°  0.01
3          C1-C2-C3-C4 -63°; C2-C3-C4-C5 106°; C7-C8-N9-C10 -160°  0.01
4          C1-C2-C3-C4 -63°; C2-C3-C4-C5 104°; C7-C8-N9-C10 -178°  0.34
5          C1-C2-C3-C4 180°; C2-C3-C4-C5 86°; C7-C8-N9-C10 179°    0.40

CCCc1cccc(OC(C)=O)c1

conformer  shape                                                                        energy above the lowest (kcal/mol)
1          C1-C2-C3-C4 -64°; C2-C3-C4-C5 -78°; C7-C8-O9-C10 118°; C8-O9-C10-C11 179°    0.00
2          C1-C2-C3-C4 -180°; C2-C3-C4-C5 91°; C7-C8-O9-C10 -118°; C8-O9-C10-C11 -180°  0.17
3          C1-C2-C3-C4 -64°; C2-C3-C4-C5 106°; C7-C8-O9-C10 -71°; C8-O9-C10-C11 180°    0.32
4          C1-C2-C3-C4 180°; C2-C3-C4-C5 -89°; C7-C8-O9-C10 -117°; C8-O9-C10-C11 180°   0.32
5          C1-C2-C3-C4 -180°; C2-C3-C4-C5 -90°; C7-C8-O9-C10 89°; C8-O9-C10-C11 -180°   0.37

CCCc1cccc(Oc2ccccc2)c1

conformer  shape                                                                      energy above the lowest (kcal/mol)
1          C1-C2-C3-C4 -63°; C2-C3-C4-C5 -79°; C7-C8-O9-C10 142°; C8-O9-C10-C11 141°  0.00
2          C1-C2-C3-C4 178°; C2-C3-C4-C5 95°; C7-C8-O9-C10 -141°; C8-O9-C10-C11 39°   0.14
3          C1-C2-C3-C4 178°; C2-C3-C4-C5 88°; C7-C8-O9-C10 142°; C8-O9-C10-C11 -40°   0.24
4          C1-C2-C3-C4 -64°; C2-C3-C4-C5 103°; C7-C8-O9-C10 143°; C8-O9-C10-C11 143°  0.25
5          C1-C2-C3-C4 -180°; C2-C3-C4-C5 95°; C7-C8-O9-C10 33°; C8-O9-C10-C11 58°    0.47